Vibrations of C#CC[C@H]1C(=O)OC[C@H]1CC#N, C9H9NO2, computed (isolated molecules, harmonic):

Vibrational wavenumbers, cm⁻¹: 49, 74, 91, 115, 136, 188, 218, 237, 338, 348, 375, 402, 472, 517, 591, 606, 658, 663, 711, 732, 827, 879, 897, 946, 954, 984, 1009, 1031, 1093, 1110, 1168, 1184, 1227, 1237, 1240, 1269, 1308, 1339, 1344, 1388, 1401, 1411, 1476, 1492, 1531, 1850, 2179, 2299, 3041, 3052, 3062, 3068, 3105, 3107, 3116, 3141, 3461
Zero-point energy: 102.6 kcal/mol
Entropy at 298.15 K (vibrations below 60 cm^-1 counted as 60): 442.6 J/(mol K)
Rotational constants (GHz): 1.013, 0.881, 0.528